Computed conformers (isolated molecules, atoms numbered as in the SMILES, hydrogens last, ±0.1 kcal/mol)

**CC(=O)Oc1cccnc1[N+](=O)[O-]**

conformer	shape	energy above the lowest (kcal/mol)
1	C1-C2-O4-C5 -172°; C2-O4-C5-C6 -126°; N9-C10-N11-O12 37°	0.00
2	C1-C2-O4-C5 168°; C2-O4-C5-C6 86°; N9-C10-N11-O12 45°	0.05
3	C1-C2-O4-C5 4°; C2-O4-C5-C6 -92°; N9-C10-N11-O12 128°	5.09

**CC(=O)Oc1ncccc1-c1ccc(Cl)cc1**

conformer	shape	energy above the lowest (kcal/mol)
1	C1-C2-O4-C5 176°; C2-O4-C5-N6 105°; C9-C10-C11-C12 -48°	0.00
2	C1-C2-O4-C5 -20°; C2-O4-C5-N6 -51°; C9-C10-C11-C12 41°	3.47
3	C1-C2-O4-C5 19°; C2-O4-C5-N6 56°; C9-C10-C11-C12 -42°	3.48
4	C1-C2-O4-C5 -24°; C2-O4-C5-N6 -43°; C9-C10-C11-C12 134°	4.22

**CC(=O)Oc1ncccc1-c1ccccc1**

conformer	shape	energy above the lowest (kcal/mol)
1	C1-C2-O4-C5 176°; C2-O4-C5-N6 107°; C9-C10-C11-C12 130°	0.00
2	C1-C2-O4-C5 171°; C2-O4-C5-N6 -78°; C9-C10-C11-C12 -53°	0.44
3	C1-C2-O4-C5 16°; C2-O4-C5-N6 57°; C9-C10-C11-C12 136°	3.43

**CC(=O)Oc1ncccc1Br**

conformer	shape	energy above the lowest (kcal/mol)
1	C1-C2-O4-C5 -178°; C2-O4-C5-N6 -98°	0.00
2	C1-C2-O4-C5 23°; C2-O4-C5-N6 48°	3.68

**CC(=O)Oc1ncccc1S**

conformer	shape	energy above the lowest (kcal/mol)
1	C1-C2-O4-C5 180°; C2-O4-C5-N6 -109°; C9-C10-S11-H18 120°	0.00
2	C1-C2-O4-C5 178°; C2-O4-C5-N6 -85°; C9-C10-S11-H18 9°	0.38
3	C1-C2-O4-C5 -15°; C2-O4-C5-N6 -56°; C9-C10-S11-H18 -169°	2.06

**CC(=O)c1cccnc1-c1ccc(C#N)cc1**

conformer	shape	energy above the lowest (kcal/mol)
1	C1-C2-C4-C5 -125°; N8-C9-C10-C11 38°	0.00
2	C1-C2-C4-C5 -33°; N8-C9-C10-C11 133°	1.87